# Reaction enthalpies from bond strengths, calculated (gas phase, 298.15 K, bond dissociation enthalpies in kJ/mol, from a machine-learned potential, ±2 kJ/mol)

NC(=O)C1CCN(C(N)=O)C(=O)C1 + C → CNC(=O)C1CCN(C(N)=O)C(=O)C1 + [H][H]: ΔH 75 kJ/mol
  broken: N-H in NC(=O)C1CCN(C(N)=O)C(=O)C1 470, C-H in C 438
  formed: N-C in CNC(=O)C1CCN(C(N)=O)C(=O)C1 398, H-H in [H][H] 435